**Vibrations of NC/C=C\C=C/CCl, C6H10ClN (calculated, isolated molecules, harmonic)**

Vibrational wavenumbers, cm⁻¹: 26, 38, 55, 162, 200, 258, 270, 319, 412, 504, 528, 647, 699, 782, 817, 845, 908, 934, 973, 987, 1013, 1048, 1094, 1145, 1175, 1208, 1262, 1279, 1288, 1326, 1382, 1421, 1479, 1501, 1513, 1650, 1660, 1706, 3022, 3058, 3102, 3158, 3165, 3176, 3182, 3192, 3505, 3594
Zero-point energy: 4.133 eV
Entropy at 298.15 K (vibrations below 60 cm^-1 counted as 60): 408.0 J/(mol K)
Rotational constants (GHz): 5.114, 0.511, 0.501